Geometry, computed (isolated molecules, Å, at the energy minimum)

37
C12H17N5O3
C -1.59 2.05 2.27
H 0.30 -2.04 2.42
H 3.10 -1.07 0.61
H 3.05 0.22 -1.29
C 0.41 -0.75 -0.33
C -0.11 1.37 -3.12
C 0.30 0.37 1.81
N 1.10 -1.94 1.80
C -1.72 -1.70 0.34
H -0.80 1.98 -2.57
C 0.78 0.59 -2.49
H 0.35 1.35 -0.58
H 1.48 -0.00 -3.07
C -2.55 2.18 1.31
O -1.89 2.90 3.27
C 2.39 0.63 -0.53
H -0.16 1.39 -4.20
C 2.49 -0.19 0.77
H 2.67 1.67 -0.39
H 0.72 -2.07 -2.90
H -1.34 -2.68 0.04
N 0.21 -2.41 -2.09
C -0.48 1.20 2.24
H 2.91 0.38 1.60
C 0.93 0.53 -1.01
H -0.71 -1.97 -2.13
H -1.64 -1.59 1.42
O -2.70 1.58 0.13
N 0.90 -1.96 -0.93
H -2.76 -1.61 0.04
H 1.93 -1.99 2.38
H 0.89 -2.70 -0.24
C 1.07 -0.66 1.10
N -3.43 3.13 1.74
H -2.01 0.90 0.01
N -3.07 3.56 2.88
O -1.02 -0.65 -0.33
SMILES: C=C[C@@H]1CC[C@@](N)(C#Cc2onnc2O)[C@@]1(NN)OC

37
C12H17N5O3
H 1.32 2.75 -1.21
C -1.38 0.00 3.22
H 2.98 -0.35 -2.87
C -0.56 0.81 2.41
O -1.94 0.36 4.39
H -0.50 2.17 -2.50
N -2.55 -1.70 3.98
C 2.53 -0.60 -1.92
C 0.48 2.47 -0.59
H 0.24 3.30 0.07
C 0.51 0.07 -0.71
H 2.21 -2.14 0.18
C -1.42 -0.29 -2.31
H -1.63 2.56 -1.21
O 1.29 0.10 -1.89
H 3.18 -0.29 -1.11
H 2.58 2.20 0.93
O -1.47 -2.07 1.92
C -2.45 -1.14 -2.20
H 0.19 -1.92 -0.75
H -0.93 -1.58 1.25
H -1.55 0.38 -0.31
H 1.23 -2.14 1.50
H -0.92 -0.17 -3.26
H -2.97 -1.28 -1.26
C -0.89 0.51 -1.17
H -2.80 -1.71 -3.05
N 2.36 1.30 0.50
N 1.56 -1.58 0.72
N -2.67 -0.77 4.83
H 2.60 0.57 1.16
C 0.93 1.24 0.23
N 0.42 -1.22 -0.05
C -1.76 -1.28 2.95
C 0.13 1.09 1.45
H 2.37 -1.68 -1.89
C -0.72 2.01 -1.45
SMILES: C=C[C@@H]1CC[C@@](N)(C#Cc2onnc2O)[C@]1(NN)OC